Heats of reaction, computed (gas phase, 298.15 K, ±0.9 kcal/mol)

reaction	ΔH (kcal/mol)	ΔG (kcal/mol)	log10 K
CNc1cc(C(C)N2CCC(C(C)(C)C)CC2O)cnn1 + ClCl (chlorine) = CNc1cc(C(C)N2CCC(C(C)(C)C)C(Cl)C2O)cnn1 + Cl (hydrogen chloride)	-28.7	-27.2	20.0
CNc1cc(C(C)N2CCC(C(C)(C)C)CC2O)cnn1 = CNc1cc(C(C)N2C=CC(C(C)(C)C)CC2)cnn1 + O (water)	10.5	-1.4	1.0
CNc1cc(C(C)N2CCC(C(C)(C)C)CC2O)cnn1 + ClCl (chlorine) = CNc1cc(C(C)N2CCC(C(C)(C)C)CC2O)c(Cl)nn1 + Cl (hydrogen chloride)	-27.3	-26.2	19.2
CNc1cc(C(C)N2CCC(C(C)(C)C)CC2O)cnn1 + O[N+](=O)[O-] (nitric acid) = CNc1cc(C(C)N2CCC(C(C)(C)C)CC2O)c([N+](=O)[O-])nn1 + O (water)	-27.1	-25.2	18.5
CCN1CCC(Br)CC1=O + ClCl (chlorine) = CC(Cl)N1CCC(Br)CC1=O + Cl (hydrogen chloride)	-30.9	-30.3	22.2
CCN1CCC(Br)CC1=O + N (ammonia) = CCN1CCC(N)CC1=O + Br (hydrogen bromide)	4.4	4.9	-3.6
CCN1CCC(Br)CC1=O + C (methane) = CC (ethane) + CN1CCC(Br)CC1=O	4.6	3.1	-2.3
CCN1CCC(Br)CC1=O + ClCl (chlorine) = CCN1CCC(Cl)(Br)CC1=O + Cl (hydrogen chloride)	-27.8	-27.0	19.8